Reaction energies (calculated, gas phase, 298.15 K, machine-learned potential, ±4 kJ/mol)

reaction: type; reaction enthalpy (kJ/mol); Gibbs energy of reaction (kJ/mol); log10 K
COC(=O)c1c[nH]c2cc(C)ccc12 + nitric acid (O[N+](=O)[O-]) ⇌ COC(=O)c1c[nH]c2c([N+](=O)[O-])c(C)ccc12 + water (O): nitration of the aromatic ring with nitric acid; -132.5; -121.3; 21.3
COC(=O)c1c[nH]c2cc(C)ccc12 + nitric acid (O[N+](=O)[O-]) ⇌ COC(=O)c1c[nH]c2cc(C)cc([N+](=O)[O-])c12 + water (O): nitration of the aromatic ring with nitric acid; -105.6; -99.3; 17.4
COC(=O)c1c[nH]c2cc(C)ccc12 + chlorine (ClCl) ⇌ Cc1ccc2c(C(=O)OCCl)c[nH]c2c1 + hydrogen chloride (Cl): chlorination of a saturated carbon; -114.8; -112.2; 19.7
COC(=O)c1c[nH]c2cc(C)ccc12 + chlorine (ClCl) ⇌ COC(=O)c1c(Cl)[nH]c2cc(C)ccc12 + hydrogen chloride (Cl): chlorination of the aromatic ring; -107.6; -105.1; 18.4
COC(=O)c1c[nH]c2cc(C)ccc12 + water (O) ⇌ methanol (CO) + Cc1ccc2c(C(=O)O)c[nH]c2c1: hydrolysis of the C(=O)-O bond; 18.9; 14.4; -2.5
COC(=O)c1c[nH]c2cc(C)ccc12 + chlorine (ClCl) ⇌ COC(=O)c1c[nH]c2cc(CCl)ccc12 + hydrogen chloride (Cl): chlorination of a saturated carbon; -115.1; -110.3; 19.3
COC(=O)c1c[nH]c2cc(C)ccc12 + methane (C) ⇌ methyl formate (COC=O) + Cc1ccc2c(C)c[nH]c2c1: exchange of groups with methane; 51.6; 40.9; -7.2
COC(=O)c1c[nH]c2cc(C)ccc12 + chlorine (ClCl) ⇌ COC(=O)c1c[nH]c2cc(C)cc(Cl)c12 + hydrogen chloride (Cl): chlorination of the aromatic ring; -101.3; -98.2; 17.2
COC(=O)c1c[nH]c2cc(F)ccc12 + methane (C) ⇌ methyl formate (COC=O) + Cc1c[nH]c2cc(F)ccc12: exchange of groups with methane; 49.8; 39.1; -6.8
COC(=O)c1c[nH]c2cc(F)ccc12 + nitric acid (O[N+](=O)[O-]) ⇌ COC(=O)c1c[nH]c2cc(F)cc([N+](=O)[O-])c12 + water (O): nitration of the aromatic ring with nitric acid; -97.3; -91.1; 16.0
COC(=O)c1c[nH]c2cc(F)ccc12 + chlorine (ClCl) ⇌ COC(=O)c1c[nH]c2cc(F)c(Cl)cc12 + hydrogen chloride (Cl): chlorination of the aromatic ring; -110.0; -108.0; 18.9
COC(=O)c1c[nH]c2cc(F)ccc12 + chlorine (ClCl) ⇌ O=C(OCCl)c1c[nH]c2cc(F)ccc12 + hydrogen chloride (Cl): chlorination of a saturated carbon; -119.9; -115.8; 20.3
COC(=O)c1c[nH]c2cc(F)ccc12 + water (O) ⇌ methanol (CO) + O=C(O)c1c[nH]c2cc(F)ccc12: hydrolysis of the C(=O)-O bond; 19.4; 14.5; -2.5
COC(=O)c1c[nH]c2cc(F)ccc12 + chlorine (ClCl) ⇌ COC(=O)c1c[nH]c2c(Cl)c(F)ccc12 + hydrogen chloride (Cl): chlorination of the aromatic ring; -115.1; -112.9; 19.8
COC(=O)c1c[nH]c2cc(F)ccc12 + nitric acid (O[N+](=O)[O-]) ⇌ COC(=O)c1c[nH]c2cc(F)c([N+](=O)[O-])cc12 + water (O): nitration of the aromatic ring with nitric acid; -98.8; -92.8; 16.3
COC(=O)c1c[nH]c2cc(N)ccc12 + nitric acid (O[N+](=O)[O-]) ⇌ COC(=O)c1c[nH]c2cc(N)cc([N+](=O)[O-])c12 + water (O): nitration of the aromatic ring with nitric acid; -104.9; -98.7; 17.3
COC(=O)c1c[nH]c2cc(N)ccc12 + chlorine (ClCl) ⇌ Nc1ccc2c(C(=O)OCCl)c[nH]c2c1 + hydrogen chloride (Cl): chlorination of a saturated carbon; -121.3; -117.2; 20.5
COC(=O)c1c[nH]c2cc(N)ccc12 + chlorine (ClCl) ⇌ COC(=O)c1c[nH]c2cc(N)cc(Cl)c12 + hydrogen chloride (Cl): chlorination of the aromatic ring; -101.1; -98.3; 17.2
COC(=O)c1c[nH]c2cc(N)ccc12 + chlorine (ClCl) ⇌ COC(=O)c1c(Cl)[nH]c2cc(N)ccc12 + hydrogen chloride (Cl): chlorination of the aromatic ring; -107.9; -105.6; 18.5
COC(=O)c1c[nH]c2cc(N)ccc12 + water (O) ⇌ methanol (CO) + Nc1ccc2c(C(=O)O)c[nH]c2c1: hydrolysis of the C(=O)-O bond; 18.7; 13.8; -2.4
COC(=O)c1c[nH]c2cc(N)ccc12 + methane (C) ⇌ methyl formate (COC=O) + Cc1c[nH]c2cc(N)ccc12: exchange of groups with methane; 52.0; 41.1; -7.2
COC(=O)c1c[nH]c2cc(N)ccc12 + nitric acid (O[N+](=O)[O-]) ⇌ COC(=O)c1c[nH]c2c([N+](=O)[O-])c(N)ccc12 + water (O): nitration of the aromatic ring with nitric acid; -154.2; -146.2; 25.6
COC(=O)c1c[nH]c2cc(OC(C)=O)ccc12 + chlorine (ClCl) ⇌ COC(=O)c1c[nH]c2cc(OC(=O)CCl)ccc12 + hydrogen chloride (Cl): chlorination of a saturated carbon; -95.8; -91.4; 16.0
COC(=O)c1c[nH]c2cc(OC(C)=O)ccc12 + chlorine (ClCl) ⇌ CC(=O)Oc1ccc2c(C(=O)OCCl)c[nH]c2c1 + hydrogen chloride (Cl): chlorination of a saturated carbon; -117.2; -113.4; 19.9
COC(=O)c1c[nH]c2cc(OC(C)=O)ccc12 + water (O) ⇌ CC(=O)Oc1ccc2c(C(=O)O)c[nH]c2c1 + methanol (CO): hydrolysis of the C(=O)-O bond; 19.2; 14.1; -2.5
COC(=O)c1c[nH]c2cc(OC(C)=O)ccc12 + chlorine (ClCl) ⇌ COC(=O)c1c(Cl)[nH]c2cc(OC(C)=O)ccc12 + hydrogen chloride (Cl): chlorination of the aromatic ring; -107.0; -104.6; 18.3
COC(=O)c1c[nH]c2cc(OC(C)=O)ccc12 + water (O) ⇌ acetic acid (CC(=O)O) + COC(=O)c1c[nH]c2cc(O)ccc12: hydrolysis of the C(=O)-O bond; -7.6; -13.8; 2.4
COC(=O)c1c[nH]c2cc(OC(C)=O)ccc12 + nitric acid (O[N+](=O)[O-]) ⇌ COC(=O)c1c[nH]c2cc(OC(C)=O)cc([N+](=O)[O-])c12 + water (O): nitration of the aromatic ring with nitric acid; -100.5; -94.0; 16.5
COC(=O)c1c[nH]c2cc(OC(C)=O)ccc12 + nitric acid (O[N+](=O)[O-]) ⇌ COC(=O)c1c[nH]c2cc(OC(C)=O)c([N+](=O)[O-])cc12 + water (O): nitration of the aromatic ring with nitric acid; -112.7; -104.1; 18.2
COC(=O)c1c[nH]c2cc(OC(C)=O)ccc12 + chlorine (ClCl) ⇌ COC(=O)c1c[nH]c2c(Cl)c(OC(C)=O)ccc12 + hydrogen chloride (Cl): chlorination of the aromatic ring; -121.6; -119.2; 20.9